Calculated enthalpies of isomers of C9H14N2S2 (isolated molecules, 298.15 K, ±0.6 kcal/mol):

| isomer | ΔH relative to the lowest isomer listed (kcal/mol) |
| --- | --- |
| CS[C@@H]1CC[C@H]1N(C)c1cnsc1 | 40.6 |
| Cc1ncsc1C[C@@H]1CNCSC1 | 8.7 |
| NCCSSCc1ccc(N)cc1 | 0.0 |